## Conformers (calculated, gas phase, atoms numbered as in the SMILES, hydrogens last, ±0.4 kJ/mol)

### Cc1ccc([C@@H]2C(=O)N[C@@H]2OC(F)(F)F)cc1

| conformer | shape | ΔE (kJ/mol) |
| --- | --- | --- |
| 1 | C4-C5-C6-C7 -170°; N9-C10-O11-C12 87°; C10-O11-C12-F13 -175° | 0.0 |
| 2 | C4-C5-C6-C7 0°; N9-C10-O11-C12 89°; C10-O11-C12-F13 66° | 0.3 |
| 3 | C4-C5-C6-C7 33°; N9-C10-O11-C12 158°; C10-O11-C12-F13 174° | 1.2 |
| 4 | C4-C5-C6-C7 159°; N9-C10-O11-C12 -18°; C10-O11-C12-F13 -54° | 12.7 |

### Cc1ccc([C@@H]2C(=O)N[C@H]2OC(F)(F)F)cc1

| conformer | shape | ΔE (kJ/mol) |
| --- | --- | --- |
| 1 | C4-C5-C6-C7 149°; N9-C10-O11-C12 -90°; C10-O11-C12-F13 -67° | 0.0 |
| 2 | C4-C5-C6-C7 35°; N9-C10-O11-C12 -89°; C10-O11-C12-F13 175° | 0.5 |
| 3 | C4-C5-C6-C7 -164°; N9-C10-O11-C12 -166°; C10-O11-C12-F13 -176° | 2.4 |
| 4 | C4-C5-C6-C7 -31°; N9-C10-O11-C12 -171°; C10-O11-C12-F13 -61° | 3.6 |

### Cc1ccc([C@@H]2C(=O)N[C@@H]2S)cc1

| conformer | shape | ΔE (kJ/mol) |
| --- | --- | --- |
| 1 | C4-C5-C6-C7 3°; N9-C10-S11-H22 -65° | 0.0 |
| 2 | C4-C5-C6-C7 -170°; N9-C10-S11-H22 85° | 5.5 |
| 3 | C4-C5-C6-C7 -167°; N9-C10-S11-H22 84° | 5.5 |
| 4 | C4-C5-C6-C7 -170°; N9-C10-S11-H22 178° | 9.3 |
| 5 | C4-C5-C6-C7 17°; N9-C10-S11-H22 177° | 9.3 |

### Cc1ccc([C@@H]2C(=O)N[C@H]2S)cc1

| conformer | shape | ΔE (kJ/mol) |
| --- | --- | --- |
| 1 | C4-C5-C6-C7 43°; N9-C10-S11-H22 56° | 0.0 |
| 2 | C4-C5-C6-C7 39°; N9-C10-S11-H22 -85° | 2.8 |
| 3 | C4-C5-C6-C7 42°; N9-C10-S11-H22 -163° | 4.5 |
| 4 | C4-C5-C6-C7 22°; N9-C10-S11-H22 -161° | 4.6 |
| 5 | C4-C5-C6-C7 -20°; N9-C10-S11-H22 -163° | 5.7 |

### Cc1ccc([C@@H]2CC(=O)N2)cc1

| conformer | shape | ΔE (kJ/mol) |
| --- | --- | --- |
| 1 | C4-C5-C6-C7 64° | 0.0 |
| 2 | C4-C5-C6-C7 70° | 0.2 |
| 3 | C4-C5-C6-C7 -112° | 0.2 |

### Cc1ccc([C@@H]2NC(=O)[C@@H]2C2CCC2)cc1

| conformer | shape | ΔE (kJ/mol) |
| --- | --- | --- |
| 1 | C4-C5-C6-N7 8°; C8-C10-C11-C12 69° | 0.0 |
| 2 | C4-C5-C6-N7 -176°; C8-C10-C11-C12 67° | 0.0 |
| 3 | C4-C5-C6-N7 21°; C8-C10-C11-C12 176° | 3.6 |
| 4 | C4-C5-C6-N7 -173°; C8-C10-C11-C12 72° | 6.0 |
| 5 | C4-C5-C6-N7 12°; C8-C10-C11-C12 -54° | 13.6 |